Electron affinities of radicals (computed, isolated molecules, 298.15 K, from a machine-learned potential, ±0.6 kcal/mol):

radical,anion,electron affinity (kcal/mol)
[S]c1csc(Cc2ccccc2)n1,[S-]c1csc(Cc2ccccc2)n1,55.5
[NH]C(=O)C=CC=Cc1ccc(F)c(Br)c1,[NH-]C(=O)C=CC=Cc1ccc(F)c(Br)c1,73.8